**Electron affinities of radicals (computed, isolated molecules, 298.15 K, machine-learned potential, ±2 kJ/mol)**

| radical | anion | electron affinity (kJ/mol) |
| --- | --- | --- |
| COP(=O)([CH]C=O)OC | COP(=O)([CH-]C=O)OC | 292 |
| COP(=O)(C[CH]C(=O)O)OC | COP(=O)(C[CH-]C(=O)O)OC | 204 |
| COP(=O)(CCC([O])=O)OC | COP(=O)(CCC(=O)[O-])OC | 363 |
| COP(=O)(CCC[O])OC | COP(=O)(CCC[O-])OC | 224 |